**Geometry and vibrations (calculated, isolated molecules, Å, at the energy minimum)**

C[S@](=O)[C@@H]1CC[C@H](Br)C1, C6H11BrOS

Frequencies (harmonic, cm-1): 43, 76, 126, 198, 206, 225, 244, 291, 309, 387, 445, 480, 603, 653, 703, 767, 853, 909, 937, 943, 955, 960, 977, 1030, 1074, 1092, 1119, 1154, 1197, 1224, 1248, 1284, 1293, 1315, 1332, 1344, 1358, 1360, 1454, 1474, 1486, 1493, 1507, 3045, 3046, 3055, 3069, 3073, 3094, 3104, 3127, 3137, 3151, 3159
Zero-point energy: 103.2 kcal/mol
Entropy at 298.15 K (vibrations below 60 cm^-1 counted as 60): 421.2 J/(mol K)
Rotational constants (GHz): 2.065, 0.454, 0.423

20
C[S@](=O)[C@@H]1CC[C@H](Br)C1
S -1.840 0.156 -0.684
H 2.108 -2.200 -0.604
H 0.756 1.416 1.161
C 0.509 0.425 0.789
H 0.119 1.375 -1.168
H -0.225 -0.035 1.456
Br 2.248 -1.180 2.446
C -2.325 1.623 0.232
C -0.044 0.431 -0.647
O -2.108 -1.002 0.204
H 1.402 -0.366 -2.054
H -0.065 -1.333 -1.972
H -2.042 2.513 -0.328
H 2.596 0.030 0.338
H 0.534 -2.209 0.216
H -3.406 1.576 0.336
H -1.859 1.606 1.214
C 1.718 -0.496 0.706
C 1.284 -1.579 -0.263
C 0.639 -0.752 -1.377

C=C(C)CC(=N)OC, C6H11NO

Frequencies (harmonic, cm-1): 47, 72, 140, 173, 192, 201, 291, 371, 382, 446, 502, 568, 660, 748, 852, 885, 910, 926, 946, 991, 1036, 1052, 1074, 1135, 1187, 1208, 1227, 1285, 1337, 1411, 1418, 1452, 1474, 1484, 1491, 1491, 1504, 1509, 1708, 1709, 3032, 3051, 3059, 3093, 3098, 3131, 3139, 3144, 3171, 3234, 3503
Zero-point energy: 103.1 kcal/mol
Entropy at 298.15 K (vibrations below 60 cm^-1 counted as 60): 394.3 J/(mol K)
Rotational constants (GHz): 4.611, 1.070, 1.057

19
C=C(C)CC(=N)OC
H -0.636 -0.765 1.379
C 2.966 -0.897 0.955
H 3.970 -0.832 0.549
H 2.848 -0.235 1.810
H -1.061 2.506 -0.823
H -3.467 0.031 -0.541
C -2.490 -0.345 -0.814
H -0.116 -1.013 -1.644
C 0.788 -0.500 0.198
H -0.799 1.866 0.790
O 2.098 -0.497 -0.105
H 0.530 0.618 -1.580
H -2.448 2.074 0.186
H -2.436 -1.344 -1.225
C -1.436 1.788 -0.092
C -0.034 -0.126 -1.014
N 0.378 -0.814 1.356
C -1.394 0.399 -0.655
H 2.739 -1.913 1.268

O[C@H]1CCN[C@H]2CC[C@H]2C1, C8H15NO

Frequencies (harmonic, cm-1): 89, 154, 186, 252, 262, 282, 289, 370, 398, 433, 470, 544, 579, 639, 729, 802, 827, 849, 880, 911, 950, 958, 969, 982, 1043, 1063, 1079, 1095, 1111, 1125, 1160, 1187, 1207, 1224, 1238, 1264, 1268, 1275, 1290, 1305, 1310, 1324, 1358, 1373, 1385, 1398, 1411, 1446, 1479, 1482, 1494, 1503, 1504, 1512, 2973, 3006, 3024, 3032, 3035, 3046, 3056, 3061, 3068, 3074, 3080, 3116, 3131, 3521, 3837
Zero-point energy: 142.6 kcal/mol
Entropy at 298.15 K (vibrations below 60 cm^-1 counted as 60): 388.5 J/(mol K)
Rotational constants (GHz): 2.130, 1.091, 0.795

25
O[C@H]1CCN[C@H]2CC[C@H]2C1
C 1.681 -0.294 -1.774
C 0.643 -1.035 -0.012
C -1.852 0.648 -0.723
C 2.056 -1.237 -0.608
H 1.034 0.923 0.837
H -1.234 2.103 0.728
O -0.834 0.869 2.885
H -0.246 -1.288 -1.986
H -2.241 -0.373 -0.762
C 0.578 -0.030 1.122
H -1.342 -0.760 1.715
H 2.893 -0.938 0.020
H 1.170 -0.418 1.958
C 0.201 -0.478 -1.405
H -2.668 1.207 1.188
N -0.634 0.691 -1.525
H -0.102 1.519 -1.290
H 2.216 -2.259 -0.945
C -0.843 0.214 1.618
H 1.988 -0.571 -2.779
H 0.135 -1.952 0.294
H -2.603 1.284 -1.194
H -0.312 0.341 3.491
H 2.002 0.730 -1.579
C -1.685 1.106 0.723

O[C@H]1CCN[C@H]2CC[C@@H]2C1, C8H15NO

Frequencies (harmonic, cm-1): 88, 136, 200, 259, 282, 298, 315, 324, 396, 438, 453, 505, 557, 639, 773, 793, 827, 846, 886, 936, 943, 953, 960, 1026, 1053, 1078, 1096, 1104, 1128, 1134, 1163, 1192, 1210, 1226, 1244, 1250, 1265, 1269, 1276, 1301, 1310, 1330, 1355, 1374, 1394, 1401, 1426, 1448, 1479, 1485, 1488, 1500, 1507, 1512, 2928, 2938, 2987, 3017, 3047, 3052, 3060, 3068, 3075, 3080, 3100, 3121, 3134, 3509, 3837
Zero-point energy: 142.6 kcal/mol
Entropy at 298.15 K (vibrations below 60 cm^-1 counted as 60): 388.6 J/(mol K)
Rotational constants (GHz): 2.120, 1.095, 0.775

25
O[C@H]1CCN[C@H]2CC[C@@H]2C1
H -0.405 -0.631 3.317
C 0.287 1.490 -0.471
H -1.290 -0.258 1.022
N -0.011 -1.821 0.337
H -0.438 -2.595 0.831
H 1.172 1.936 -0.930
C -0.481 0.744 -1.565
H -0.154 1.687 2.349
O -0.441 1.474 -2.791
C 0.671 1.003 2.149
H 1.657 0.113 0.456
H -1.527 0.639 -1.254
C 0.048 -0.654 -1.879
H -0.655 2.389 -2.601
H 1.138 -0.676 -1.827
C 0.287 -0.456 2.496
H -0.335 2.311 -0.100
H -0.318 -2.728 -1.495
H 1.176 -1.073 2.622
C 0.689 0.571 0.667
H -0.231 -0.853 -2.914
C -0.545 -1.772 -1.023
H 1.585 1.408 2.576
C -0.239 -0.591 1.058
H -1.640 -1.656 -1.031

O[C@H]1CCN[C@@H]2CC[C@@H]2C1, C8H15NO

Frequencies (harmonic, cm-1): 130, 145, 181, 278, 298, 322, 368, 392, 415, 514, 587, 620, 627, 698, 744, 759, 799, 849, 878, 904, 925, 939, 965, 986, 1019, 1024, 1067, 1085, 1091, 1128, 1170, 1201, 1217, 1234, 1240, 1250, 1262, 1268, 1275, 1304, 1332, 1343, 1366, 1383, 1391, 1406, 1427, 1467, 1479, 1481, 1487, 1494, 1509, 1517, 3016, 3021, 3035, 3056, 3061, 3066, 3073, 3075, 3081, 3095, 3101, 3117, 3133, 3555, 3704
Zero-point energy: 143.6 kcal/mol
Entropy at 298.15 K (vibrations below 60 cm^-1 counted as 60): 376.9 J/(mol K)
Rotational constants (GHz): 2.093, 1.241, 1.016

25
O[C@H]1CCN[C@@H]2CC[C@@H]2C1
H 0.668 1.215 -1.759
C -1.863 0.209 1.135
H 2.871 0.815 0.162
H -0.267 -1.193 1.518
H -0.916 -2.274 -0.790
C 0.516 -0.849 -0.932
H 0.598 1.016 1.277
C -1.154 -1.120 0.881
H 2.393 -2.032 -0.474
C -1.305 1.376 0.322
H 0.652 -1.165 -1.968
H -2.922 0.123 0.887
O -1.830 1.359 -1.000
H 0.575 2.446 0.266
H 1.670 -1.215 0.921
H -1.812 -1.937 1.176
C 0.232 1.411 0.324
H -1.737 0.444 -1.298
N -0.805 -1.304 -0.531
H -1.678 2.302 0.762
C 2.324 0.237 -0.581
H 2.906 0.197 -1.499
C 1.822 -1.162 -0.155
H -1.793 0.444 2.199
C 0.857 0.658 -0.844

CP(C)[C@H]1CCC[C@H](B(O)O)C1, C8H18BO2P

Frequencies (harmonic, cm-1): 34, 43, 62, 110, 141, 174, 195, 209, 238, 256, 270, 291, 309, 351, 413, 427, 440, 451, 486, 503, 593, 664, 689, 725, 739, 778, 824, 849, 867, 871, 886, 906, 933, 947, 953, 964, 1005, 1029, 1059, 1071, 1107, 1118, 1149, 1171, 1209, 1242, 1282, 1297, 1311, 1316, 1329, 1332, 1365, 1372, 1381, 1388, 1390, 1423, 1464, 1471, 1475, 1485, 1487, 1490, 1496, 1507, 2978, 2982, 3011, 3015, 3017, 3020, 3022, 3023, 3069, 3073, 3088, 3089, 3108, 3110, 3129, 3131, 3866, 3870
Zero-point energy: 163.6 kcal/mol
Entropy at 298.15 K (vibrations below 60 cm^-1 counted as 60): 490.4 J/(mol K)
Rotational constants (GHz): 1.239, 0.519, 0.433

30
CP(C)[C@H]1CCC[C@H](B(O)O)C1
H -0.671 3.242 -1.515
O -0.691 2.284 -1.522
O 1.651 2.379 -2.063
C -1.064 -0.715 3.100
H 1.923 -1.546 -1.919
H -0.886 0.362 3.106
H -0.173 -1.226 3.463
H -0.584 -1.643 -1.338
C 1.166 -1.053 0.709
C 0.539 0.105 -1.929
H -3.727 -0.421 1.833
H -1.878 -0.941 3.788
H -2.650 0.854 1.225
H 3.214 -0.845 0.063
C 1.918 -0.491 -1.629
C -0.533 -0.581 -1.074
H 1.146 -2.127 0.494
H -0.224 0.591 0.703
P -1.517 -1.324 1.424
C -0.218 -0.470 0.420
H 2.685 0.012 -2.218
H 1.565 3.333 -2.028
H 1.412 -0.946 1.767
B 0.502 1.678 -1.817
H 2.328 0.666 0.136
H 0.304 -0.099 -2.983
C 2.245 -0.389 -0.143
H -1.510 -0.148 -1.289
C -2.936 -0.194 1.118
H -3.337 -0.351 0.119